**Calculated bond lengths and angles of C(=N\C1CCCCC1)/[C@@H]1CCCCCO1 (gas phase, atoms numbered as in the SMILES, hydrogens last)**

bond,length (Å)
C1=N2,1.266
N2-C3,1.454
C3-C4,1.525
C4-C5,1.525
C5-C6,1.525
C6-C7,1.525
C7-C8,1.525
C1-C9,1.503
C9-C10,1.526
C10-C11,1.525
C11-C12,1.528
C12-C13,1.528
C13-C14,1.526
C14-O15,1.416
C8-C3,1.524
O15-C9,1.421

angle,value (degrees)
N2-C1-C9,121.3
C1-N2-C3,117.5
N2-C3-C4,109.1
N2-C3-C8,109.3
C4-C3-C8,110.5
C3-C4-C5,111.3
C4-C5-C6,111.0
C5-C6-C7,110.8
C6-C7-C8,111.0
C7-C8-C3,111.4
C1-C9-C10,110.3
C1-C9-O15,106.8
C10-C9-O15,109.8
C9-C10-C11,114.5